Computed positions (Å), relaxed molecules. Atoms in the order of the SMILES, hydrogens last

CC(=O)N/C(O)=C/C(=O)CCCl

{"atoms": ["C", "C", "O", "N", "C", "O", "C", "C", "O", "C", "C", "Cl", "H", "H", "H", "H", "H", "H", "H", "H", "H", "H"],
 "positions": [[-3.034, -1.861, 2.448], [-2.114, -1.352, 1.37], [-2.201, -1.67, 0.207], [-1.142, -0.487, 1.848], [-0.14, 0.139, 1.141], [0.596, 0.888, 1.941], [0.097, 0.031, -0.201], [1.193, 0.766, -0.76], [1.94, 1.497, -0.079], [1.435, 0.631, -2.243], [2.599, 1.475, -2.708], [2.836, 1.269, -4.468], [-2.48, -2.493, 3.143], [-3.823, -2.443, 1.985], [-3.468, -1.035, 3.01], [-1.141, -0.272, 2.831], [1.293, 1.3, 1.341], [-0.531, -0.59, -0.812], [0.524, 0.911, -2.773], [1.611, -0.422, -2.473], [3.525, 1.187, -2.223], [2.425, 2.531, -2.53]]}

CSC[C@@](N)(C#N)C(F)(F)F

{"atoms": ["C", "S", "C", "C", "N", "C", "N", "C", "F", "F", "F", "H", "H", "H", "H", "H", "H", "H"],
 "positions": [[-1.237, -1.692, 1.833], [-0.234, -2.065, 0.378], [-0.564, -0.59, -0.609], [0.558, 0.459, -0.528], [0.835, 0.802, 0.851], [1.752, -0.049, -1.248], [2.7, -0.463, -1.764], [0.094, 1.737, -1.243], [1.017, 2.695, -1.145], [-0.122, 1.506, -2.538], [-1.033, 2.202, -0.717], [-0.923, -0.767, 2.306], [-1.095, -2.521, 2.523], [-2.289, -1.635, 1.562], [-1.488, -0.137, -0.255], [-0.693, -0.896, -1.644], [1.605, 1.456, 0.904], [1.116, -0.045, 1.332]]}

CS[C@@H]1N[C@@H]1C

{"atoms": ["C", "S", "C", "N", "C", "C", "H", "H", "H", "H", "H", "H", "H", "H", "H"],
 "positions": [[-2.148, 1.103, 0.933], [-1.133, -0.377, 1.076], [0.403, 0.335, 0.55], [0.51, 0.737, -0.864], [1.319, -0.386, -0.366], [1.015, -1.738, -0.938], [-3.172, 0.819, 1.163], [-1.825, 1.868, 1.635], [-2.095, 1.479, -0.086], [0.861, 0.994, 1.279], [1.072, 1.579, -0.928], [2.371, -0.181, -0.199], [1.373, -2.524, -0.272], [1.508, -1.854, -1.902], [-0.056, -1.856, -1.079]]}

C[S@@](=O)[C@H]1C=CCC[C@@H]1CCl

{"atoms": ["C", "S", "O", "C", "C", "C", "C", "C", "C", "C", "Cl", "H", "H", "H", "H", "H", "H", "H", "H", "H", "H", "H", "H", "H"],
 "positions": [[-0.181, 2.358, -2.229], [0.419, 2.04, -0.566], [-0.238, 3.043, 0.306], [-0.49, 0.464, -0.303], [-0.024, -0.596, -1.252], [0.787, -1.593, -0.883], [1.308, -1.766, 0.51], [1.094, -0.522, 1.364], [-0.3, 0.072, 1.168], [-1.421, -0.883, 1.547], [-1.306, -1.402, 3.253], [0.197, 1.604, -2.916], [0.203, 3.337, -2.505], [-1.27, 2.377, -2.212], [-1.533, 0.737, -0.492], [-0.377, -0.547, -2.273], [1.064, -2.339, -1.619], [2.369, -2.016, 0.475], [0.816, -2.633, 0.966], [1.252, -0.752, 2.417], [1.83, 0.236, 1.087], [-0.405, 0.972, 1.776], [-2.388, -0.4, 1.438], [-1.405, -1.789, 0.945]]}